**Calculated heats of reaction (isolated molecules, 298.15 K, machine-learned potential, ±0.9 kcal/mol)**

reaction,heat of reaction (kcal/mol),ΔG (kcal/mol)
CCc1ccnc(Cc2ccccc2)n1 + O[N+](=O)[O-] ⇌ CCc1nc(Cc2ccccc2)ncc1[N+](=O)[O-] + O,-25.3,-23.3
CCc1ccnc(Cc2ccccc2)n1 + C ⇌ CCc1ccnc(C)n1 + Cc1ccccc1,2.7,-1.2
CCc1ccnc(Cc2ccccc2)n1 + ClCl ⇌ CCc1ccnc(Cc2cccc(Cl)c2)n1 + Cl,-29.9,-29.0
CCc1ccnc(Cc2ccccc2)n1 + ClCl ⇌ CCc1ccnc(Cc2ccc(Cl)cc2)n1 + Cl,-29.6,-28.9